Computed proton affinities (isolated molecules, 298.15 K, ±0.02 eV):

CN=NCS(C)(=O)=O

ion formed: atom, proton affinity (eV)
CN=NCS(C)(=O)=[OH+]: O, 8.365

O=C=C(COc1ccccc1)[N+](=O)[O-]

O=C=C(C[OH+]c1ccccc1)[N+](=O)[O-]: O, 8.258